Electron affinities of radicals (computed, isolated molecules, 298.15 K, from a machine-learned potential, ±0.6 kcal/mol)

| radical | anion | electron affinity (kcal/mol) |
| --- | --- | --- |
| CC(=O)Nc1cccc(CCC[O])c1 | CC(=O)Nc1cccc(CCC[O-])c1 | 49.2 |
| [CH2]C(=O)Nc1cccc(CCCO)c1 | [CH2-]C(=O)Nc1cccc(CCCO)c1 | 51.7 |
| CC(=O)[N]c1cccc(CCCO)c1 | CC(=O)[N-]c1cccc(CCCO)c1 | 68.0 |